Enthalpies of homolysis, computed (isolated molecules, 298.15 K, from a machine-learned potential, ±0.02 eV):

CC(C)C(c1ccccc1)c1ccco1

bond  radicals formed                    enthalpy of homolysis (eV)
C-C   C[CH]C + [CH](c1ccccc1)c1ccco1     2.870
C-H   CC(C)[C](c1ccccc1)c1ccco1 + [H]    3.570
C-C   CC(C)[CH]c1ccco1 + [c]1ccccc1      3.788
C-C   [CH3] + C[CH]C(c1ccccc1)c1ccco1    3.859
C-H   C[C](C)C(c1ccccc1)c1ccco1 + [H]    4.224
C-C   CC(C)[CH]c1ccccc1 + [c]1ccco1      4.331
C-H   [CH2]C(C)C(c1ccccc1)c1ccco1 + [H]  4.415
C-H   CC(C)C(c1c[c]ccc1)c1ccco1 + [H]    4.874
C-H   CC(C)C(c1[c]cccc1)c1ccco1 + [H]    4.876
C-H   CC(C)C(c1cc[c]cc1)c1ccco1 + [H]    4.893
C-H   CC(C)C(c1ccccc1)c1c[c]co1 + [H]    5.190
C-H   CC(C)C(c1ccccc1)c1cc[c]o1 + [H]    5.190
C-H   CC(C)C(c1ccccc1)c1[c]cco1 + [H]    5.202

CC(CC(=O)O)c1ccccc1

bond  radicals formed                enthalpy of homolysis (eV)
C-C   C[CH]c1ccccc1 + [CH2]C(=O)O    3.167
C-C   [CH3] + O=C(O)C[CH]c1ccccc1    3.386
C-H   C[C](CC(=O)O)c1ccccc1 + [H]    3.816
C-C   [CH2]C(C)c1ccccc1 + O=[C]O     4.041
C-H   CC([CH]C(=O)O)c1ccccc1 + [H]   4.094
C-C   C[CH]CC(=O)O + [c]1ccccc1      4.382
C-H   [CH2]C(CC(=O)O)c1ccccc1 + [H]  4.405
C-O   CC(C[C]=O)c1ccccc1 + [OH]      4.743
O-H   CC(CC([O])=O)c1ccccc1 + [H]    4.750
C-H   CC(CC(=O)O)c1[c]cccc1 + [H]    4.844
C-H   CC(CC(=O)O)c1c[c]ccc1 + [H]    4.878
C-H   CC(CC(=O)O)c1cc[c]cc1 + [H]    4.895

CC(CCO)c1ccccc1

bond  radicals formed             enthalpy of homolysis (eV)
C-C   C[CH]c1ccccc1 + [CH2]CO     3.347
C-C   [CH3] + OCC[CH]c1ccccc1     3.358
C-C   [CH2]C(C)c1ccccc1 + [CH2]O  3.785
C-H   C[C](CCO)c1ccccc1 + [H]     3.811
C-H   CC(C[CH]O)c1ccccc1 + [H]    4.097
C-O   [CH2]CC(C)c1ccccc1 + [OH]   4.103
C-H   CC([CH]CO)c1ccccc1 + [H]    4.329
C-H   [CH2]C(CCO)c1ccccc1 + [H]   4.398
C-C   C[CH]CCO + [c]1ccccc1       4.402
O-H   CC(CC[O])c1ccccc1 + [H]     4.544
C-H   CC(CCO)c1[c]cccc1 + [H]     4.864
C-H   CC(CCO)c1c[c]ccc1 + [H]     4.887
C-H   CC(CCO)c1cc[c]cc1 + [H]     4.892

CC(CN)c1ccccc1

bond  radicals formed            enthalpy of homolysis (eV)
C-C   C[CH]c1ccccc1 + [CH2]N     3.036
C-C   [CH3] + NC[CH]c1ccccc1     3.399
C-N   [CH2]C(C)c1ccccc1 + [NH2]  3.754
C-H   C[C](CN)c1ccccc1 + [H]     3.833
C-H   CC([CH]N)c1ccccc1 + [H]    3.973
N-H   CC(C[NH])c1ccccc1 + [H]    4.344
C-H   [CH2]C(CN)c1ccccc1 + [H]   4.399
C-C   C[CH]CN + [c]1ccccc1       4.434
C-H   CC(CN)c1[c]cccc1 + [H]     4.852
C-H   CC(CN)c1c[c]ccc1 + [H]     4.872
C-H   CC(CN)c1cc[c]cc1 + [H]     4.894

CC(CO)c1ccccc1

bond  radicals formed           enthalpy of homolysis (eV)
C-C   C[CH]c1ccccc1 + [CH2]O    3.237
C-C   [CH3] + OC[CH]c1ccccc1    3.443
C-H   C[C](CO)c1ccccc1 + [H]    3.860
C-H   CC([CH]O)c1ccccc1 + [H]   4.115
C-O   [CH2]C(C)c1ccccc1 + [OH]  4.141
C-H   [CH2]C(CO)c1ccccc1 + [H]  4.397
C-C   C[CH]CO + [c]1ccccc1      4.439
O-H   CC(C[O])c1ccccc1 + [H]    4.581
C-H   CC(CO)c1[c]cccc1 + [H]    4.857
C-H   CC(CO)c1c[c]ccc1 + [H]    4.879
C-H   CC(CO)c1cc[c]cc1 + [H]    4.899

CC(N)c1ccccc1

bond  radicals formed          enthalpy of homolysis (eV)
C-C   [CH3] + N[CH]c1ccccc1    3.106
C-N   C[CH]c1ccccc1 + [NH2]    3.226
C-H   C[C](N)c1ccccc1 + [H]    3.507
C-C   C[CH]N + [c]1ccccc1      4.146
N-H   CC([NH])c1ccccc1 + [H]   4.381
C-H   [CH2]C(N)c1ccccc1 + [H]  4.435
C-H   CC(N)c1c[c]ccc1 + [H]    4.869
C-H   CC(N)c1[c]cccc1 + [H]    4.877
C-H   CC(N)c1cc[c]cc1 + [H]    4.890

CC(c1ccccc1)N(C)C

bond  radicals formed              enthalpy of homolysis (eV)
C-N   C[CH]c1ccccc1 + C[N]C        2.902
C-C   [CH3] + CN(C)[CH]c1ccccc1    3.190
C-N   C[N]C(C)c1ccccc1 + [CH3]     3.399
C-H   C[C](c1ccccc1)N(C)C + [H]    3.710
C-H   [CH2]N(C)C(C)c1ccccc1 + [H]  4.019
C-C   C[CH]N(C)C + [c]1ccccc1      4.109
C-H   [CH2]C(c1ccccc1)N(C)C + [H]  4.398
C-H   CC(c1c[c]ccc1)N(C)C + [H]    4.870
C-H   CC(c1[c]cccc1)N(C)C + [H]    4.881
C-H   CC(c1cc[c]cc1)N(C)C + [H]    4.890

CCC(CN)c1ccccc1

bond  radicals formed             enthalpy of homolysis (eV)
C-C   CC[CH]c1ccccc1 + [CH2]N     3.063
C-C   [CH2]C + NC[CH]c1ccccc1     3.372
C-N   [CH2]C(CC)c1ccccc1 + [NH2]  3.748
C-H   CC[C](CN)c1ccccc1 + [H]     3.869
C-C   [CH3] + [CH2]C(CN)c1ccccc1  3.892
C-H   CCC([CH]N)c1ccccc1 + [H]    3.971
C-H   C[CH]C(CN)c1ccccc1 + [H]    4.279
N-H   CCC(C[NH])c1ccccc1 + [H]    4.357
C-H   [CH2]CC(CN)c1ccccc1 + [H]   4.403
C-C   CC[CH]CN + [c]1ccccc1       4.454
C-H   CCC(CN)c1[c]cccc1 + [H]     4.859
C-H   CCC(CN)c1c[c]ccc1 + [H]     4.876
C-H   CCC(CN)c1cc[c]cc1 + [H]     4.894